Electron affinities of radicals (computed, isolated molecules, 298.15 K, ±0.03 eV):

radical	anion	electron affinity (eV)
[O]C(C=CC=O)c1ccc(C(F)(F)F)cc1	O=CC=CC([O-])c1ccc(C(F)(F)F)cc1	3.224
c1snnc1CSC12CC[N]C1NCN2	c1snnc1CSC12CC[N-]C1NCN2	1.533
c1snnc1CSC12CCNC1[N]CN2	c1snnc1CSC12CCNC1[N-]CN2	1.644
C[C](c1ccc(Cl)c(C=Cc2nnsn2)c1)S(N)(=O)=O	C[C-](c1ccc(Cl)c(C=Cc2nnsn2)c1)S(N)(=O)=O	2.507
CC(c1ccc(Cl)c(C=Cc2nnsn2)c1)S([NH])(=O)=O	CC(c1ccc(Cl)c(C=Cc2nnsn2)c1)S([NH-])(=O)=O	3.659